Bond strengths, calculated (isolated molecules, 298.15 K, ±2 kJ/mol)

O=C(Cl)C=CCO:

{"bond": "C-Cl", "radicals_formed": "O=[C]C=CCO + [Cl] (chlorine atom)", "bond_dissociation_enthalpy_kj_per_mol": 351.0}
{"bond": "C-C", "radicals_formed": "O=[C]Cl + [CH]=CCO", "bond_dissociation_enthalpy_kj_per_mol": 415.7}
{"bond": "C-C", "radicals_formed": "[CH]=CC(=O)Cl + [CH2]O", "bond_dissociation_enthalpy_kj_per_mol": 416.8}
{"bond": "C-O", "radicals_formed": "[CH2]C=CC(=O)Cl + [OH] (hydroxyl radical)", "bond_dissociation_enthalpy_kj_per_mol": 322.5}
{"bond": "C-H", "radicals_formed": "O=C(Cl)[C]=CCO + [H] (hydrogen atom)", "bond_dissociation_enthalpy_kj_per_mol": 474.1}
{"bond": "C-H", "radicals_formed": "O=C(Cl)C=[C]CO + [H] (hydrogen atom)", "bond_dissociation_enthalpy_kj_per_mol": 456.0}
{"bond": "C-H", "radicals_formed": "O=C(Cl)C=C[CH]O + [H] (hydrogen atom)", "bond_dissociation_enthalpy_kj_per_mol": 318.3}
{"bond": "O-H", "radicals_formed": "[O]CC=CC(=O)Cl + [H] (hydrogen atom)", "bond_dissociation_enthalpy_kj_per_mol": 443.7}

CC(C)(C)CCCCCC=O:

{"bond": "C-C", "radicals_formed": "[CH3] (methyl radical) + C[C](C)CCCCCC=O", "bond_dissociation_enthalpy_kj_per_mol": 364.2}
{"bond": "C-C", "radicals_formed": "C[C](C)C (tert-butyl radical) + [CH2]CCCCC=O", "bond_dissociation_enthalpy_kj_per_mol": 359.4}
{"bond": "C-C", "radicals_formed": "[CH2]C(C)(C)C + [CH2]CCCC=O", "bond_dissociation_enthalpy_kj_per_mol": 372.0}
{"bond": "C-C", "radicals_formed": "[CH2]CC(C)(C)C + [CH2]CCC=O", "bond_dissociation_enthalpy_kj_per_mol": 369.7}
{"bond": "C-C", "radicals_formed": "[CH2]CCC(C)(C)C + [CH2]CC=O", "bond_dissociation_enthalpy_kj_per_mol": 372.5}
{"bond": "C-C", "radicals_formed": "[CH2]CCCC(C)(C)C + [CH2]C=O", "bond_dissociation_enthalpy_kj_per_mol": 346.0}
{"bond": "C-C", "radicals_formed": "[CH2]CCCCC(C)(C)C + [CH]=O (formyl radical)", "bond_dissociation_enthalpy_kj_per_mol": 350.5}
{"bond": "C-H", "radicals_formed": "[CH2]C(C)(C)CCCCCC=O + [H] (hydrogen atom)", "bond_dissociation_enthalpy_kj_per_mol": 429.2}
{"bond": "C-H", "radicals_formed": "CC(C)(C)[CH]CCCCC=O + [H] (hydrogen atom)", "bond_dissociation_enthalpy_kj_per_mol": 415.9}
{"bond": "C-H", "radicals_formed": "CC(C)(C)C[CH]CCCC=O + [H] (hydrogen atom)", "bond_dissociation_enthalpy_kj_per_mol": 411.1}
{"bond": "C-H", "radicals_formed": "CC(C)(C)CC[CH]CCC=O + [H] (hydrogen atom)", "bond_dissociation_enthalpy_kj_per_mol": 414.0}
{"bond": "C-H", "radicals_formed": "CC(C)(C)CCC[CH]CC=O + [H] (hydrogen atom)", "bond_dissociation_enthalpy_kj_per_mol": 416.5}
{"bond": "C-H", "radicals_formed": "CC(C)(C)CCCC[CH]C=O + [H] (hydrogen atom)", "bond_dissociation_enthalpy_kj_per_mol": 378.7}
{"bond": "C-H", "radicals_formed": "CC(C)(C)CCCCC[C]=O + [H] (hydrogen atom)", "bond_dissociation_enthalpy_kj_per_mol": 372.9}